Effects of one substituent (computed, isolated molecules, 298.15 K, from a machine-learned potential, ±1.9 kJ/mol)

Bond dissociation enthalpy

{"substituent": "methyl", "molecule": "Cc1ccc(Cc2ccccc2)s1", "product": "Cc1[c]cc(Cc2ccccc2)s1 + [H]", "bond_dissociation_enthalpy_kj_per_mol": 481}
{"substituent": "2-oxopropyl", "molecule": "CC(=O)Cc1ccc(Cc2ccccc2)s1", "product": "CC(=O)Cc1[c]cc(Cc2ccccc2)s1 + [H]", "bond_dissociation_enthalpy_kj_per_mol": 481}
{"substituent": "ethyl", "molecule": "CCc1ccc(Cc2ccccc2)s1", "product": "CCc1[c]cc(Cc2ccccc2)s1 + [H]", "bond_dissociation_enthalpy_kj_per_mol": 481}
{"substituent": "H", "molecule": "c1ccc(Cc2cccs2)cc1 (2-benzylthiophene)", "product": "[c]1csc(Cc2ccccc2)c1 + [H]", "bond_dissociation_enthalpy_kj_per_mol": 482}
{"substituent": "formyl", "molecule": "O=Cc1ccc(Cc2ccccc2)s1", "product": "O=Cc1[c]cc(Cc2ccccc2)s1 + [H]", "bond_dissociation_enthalpy_kj_per_mol": 484}
{"substituent": "amino", "molecule": "Nc1ccc(Cc2ccccc2)s1", "product": "Nc1[c]cc(Cc2ccccc2)s1 + [H]", "bond_dissociation_enthalpy_kj_per_mol": 485}
{"substituent": "mercapto", "molecule": "Sc1ccc(Cc2ccccc2)s1", "product": "Sc1[c]cc(Cc2ccccc2)s1 + [H]", "bond_dissociation_enthalpy_kj_per_mol": 485}
{"substituent": "ethynyl", "molecule": "C#Cc1ccc(Cc2ccccc2)s1", "product": "C#Cc1[c]cc(Cc2ccccc2)s1 + [H]", "bond_dissociation_enthalpy_kj_per_mol": 486}
{"substituent": "carboxy", "molecule": "O=C(O)c1ccc(Cc2ccccc2)s1", "product": "O=C(O)c1[c]cc(Cc2ccccc2)s1 + [H]", "bond_dissociation_enthalpy_kj_per_mol": 487}
{"substituent": "methoxycarbonyl", "molecule": "COC(=O)c1ccc(Cc2ccccc2)s1", "product": "COC(=O)c1[c]cc(Cc2ccccc2)s1 + [H]", "bond_dissociation_enthalpy_kj_per_mol": 488}
{"substituent": "cyano", "molecule": "N#Cc1ccc(Cc2ccccc2)s1", "product": "N#Cc1[c]cc(Cc2ccccc2)s1 + [H]", "bond_dissociation_enthalpy_kj_per_mol": 489}
{"substituent": "nitro", "molecule": "O=[N+]([O-])c1ccc(Cc2ccccc2)s1", "product": "O=[N+]([O-])c1[c]cc(Cc2ccccc2)s1 + [H]", "bond_dissociation_enthalpy_kj_per_mol": 494}

{"substituent": "H", "molecule": "FC(F)CO[SiH3]", "product": "[O]CC(F)F + [SiH3]", "bond_dissociation_enthalpy_kj_per_mol": 473}
{"substituent": "4-cyanophenyl", "molecule": "N#Cc1ccc([SiH2]OCC(F)F)cc1", "product": "N#Cc1ccc([SiH2])cc1 + [O]CC(F)F", "bond_dissociation_enthalpy_kj_per_mol": 480}
{"substituent": "mercapto", "molecule": "FC(F)CO[SiH2]S", "product": "[O]CC(F)F + [SiH2]S", "bond_dissociation_enthalpy_kj_per_mol": 484}
{"substituent": "cyclobutyl", "molecule": "FC(F)CO[SiH2]C1CCC1", "product": "[O]CC(F)F + [SiH2]C1CCC1", "bond_dissociation_enthalpy_kj_per_mol": 486}
{"substituent": "chloro", "molecule": "FC(F)CO[SiH2]Cl", "product": "[O]CC(F)F + [SiH2]Cl", "bond_dissociation_enthalpy_kj_per_mol": 494}
{"substituent": "nitro", "molecule": "O=[N+]([O-])[SiH2]OCC(F)F", "product": "O=[N+]([O-])[SiH2] + [O]CC(F)F", "bond_dissociation_enthalpy_kj_per_mol": 501}

Proton affinity

{"substituent": "acetyl", "molecule": "CC(=O)C(=N)CC1CO1", "product": "CC(=O)C(=[NH2+])CC1CO1", "proton_affinity_kj_per_mol": 916}
{"substituent": "H", "molecule": "N=CCC1CO1", "product": "[NH2+]=CCC1CO1", "proton_affinity_kj_per_mol": 927}
{"substituent": "fluoromethyl", "molecule": "N=C(CF)CC1CO1", "product": "[NH2+]=C(CF)CC1CO1", "proton_affinity_kj_per_mol": 932}
{"substituent": "mercapto", "molecule": "N=C(S)CC1CO1", "product": "[NH2+]=C(S)CC1CO1", "proton_affinity_kj_per_mol": 933}
{"substituent": "hydroxy", "molecule": "N=C(O)CC1CO1", "product": "[NH2+]=C(O)CC1CO1", "proton_affinity_kj_per_mol": 945}
{"substituent": "ethyl", "molecule": "CCC(=N)CC1CO1", "product": "CCC(=[NH2+])CC1CO1", "proton_affinity_kj_per_mol": 961}
{"substituent": "amino", "molecule": "N=C(N)CC1CO1", "product": "NC(=[NH2+])CC1CO1", "proton_affinity_kj_per_mol": 986}